## Conformers of CCC1CCN(C#N)CC1 (calculated, isolated molecules, atoms numbered as in the SMILES, hydrogens last, machine-learned potential, ±0.1 kcal/mol)

conformer	shape	energy above the lowest (kcal/mol)
1	C1-C2-C3-C4 -175°	0.00
2	C1-C2-C3-C4 -174°	0.18
3	C1-C2-C3-C4 62°	1.03
4	C1-C2-C3-C4 59°	5.62
5	C1-C2-C3-C4 -58°	6.39